**Torsional energies, calculated (isolated molecules, the rest relaxed at each angle, atoms numbered as in the SMILES, hydrogens last, ±0.004 eV)**

NC(=O)c1ccco1:

N1-C2-C4-C5 angle (degrees): relative energy (eV)
0: 0.154
15: 0.147
30: 0.163
45: 0.200
60: 0.256
75: 0.316
90: 0.353
105: 0.306
120: 0.208
135: 0.119
150: 0.053
165: 0.013
180: 0.000
195: 0.013
210: 0.053
225: 0.119
240: 0.208
255: 0.306
270: 0.353
285: 0.316
300: 0.256
315: 0.200
330: 0.163
345: 0.147

c1ccc(Oc2cncs2)cc1:

C4-O5-C6-C7 angle (degrees): relative energy (eV)
0: 0.051
15: 0.049
30: 0.049
45: 0.045
60: 0.036
75: 0.021
90: 0.007
105: 0.000
120: 0.001
135: 0.012
150: 0.029
165: 0.051
180: 0.067
195: 0.051
210: 0.029
225: 0.012
240: 0.001
255: 0.000
270: 0.007
285: 0.021
300: 0.036
315: 0.045
330: 0.049
345: 0.049

N#Cc1ccc([C@H]2C=C[C@@H](C3CC3)C=C2)cc1:

C5-C6-C7-C8 angle (degrees): relative energy (eV)
0: 0.086
15: 0.139
30: 0.158
45: 0.123
60: 0.066
75: 0.029
90: 0.011
105: 0.002
120: 0.000
135: 0.004
150: 0.016
165: 0.040
180: 0.086
195: 0.142
210: 0.158
225: 0.118
240: 0.068
255: 0.033
270: 0.013
285: 0.003
300: 0.000
315: 0.005
330: 0.019
345: 0.044

C=C(OC)[C@@H]1CO1:

C1-C2-O3-C4 angle (degrees): relative energy (eV)
0: 0.000
15: 0.020
30: 0.076
45: 0.150
60: 0.211
75: 0.239
90: 0.245
105: 0.250
120: 0.258
135: 0.254
150: 0.247
165: 0.246
180: 0.245
195: 0.235
210: 0.213
225: 0.201
240: 0.207
255: 0.225
270: 0.243
285: 0.247
300: 0.221
315: 0.158
330: 0.081
345: 0.022